Isomers (computed, gas phase, 298.15 K)

C14H23NO3S (±0.8 kcal/mol):

{"isomer": "CC(=O)N[C@@H]1CC[C@H](C(=O)C[C@H]2CCSCO2)CC1", "delta_h_relative_to_the_lowest_isomer_listed_kcal_per_mol": 0.0}
{"isomer": "CCc1ccc(CCS(C)(=O)=O)c(CN)c1CCO", "delta_h_relative_to_the_lowest_isomer_listed_kcal_per_mol": 17.5}
{"isomer": "O=C(COC[C@H]1CCC[C@H]2CCCS[C@H]21)N[C@H]1CO1", "delta_h_relative_to_the_lowest_isomer_listed_kcal_per_mol": 31.0}
{"isomer": "CC[C@H]1OC[C@@H]2C[C@H](C(=O)C[C@H]3CCOC3)N[C@@H]2S1", "delta_h_relative_to_the_lowest_isomer_listed_kcal_per_mol": 33.3}
{"isomer": "COC(=O)/C=C/[C@]12CCOC[C@@H]1N(C(C)C)CSC2", "delta_h_relative_to_the_lowest_isomer_listed_kcal_per_mol": 38.2}
{"isomer": "O=C(C1CCCC1)[C@]1(CN[C@H]2CCS2)COC[C@@H]1O", "delta_h_relative_to_the_lowest_isomer_listed_kcal_per_mol": 41.2}
{"isomer": "NS(=O)(=O)[C@H]1CCCCC[C@@H]1C#C[C@@H]1CCCCO1", "delta_h_relative_to_the_lowest_isomer_listed_kcal_per_mol": 53.9}
{"isomer": "O/N=C/O[C@H]1CS[C@@H]2C[C@H]3CCOC[C@H]3CC[C@H]2C1", "delta_h_relative_to_the_lowest_isomer_listed_kcal_per_mol": 59.8}
{"isomer": "ON[C@]12CS[C@H]1OC[C@@H]2O[C@H]1CC[C@@H]2CCCC[C@H]21", "delta_h_relative_to_the_lowest_isomer_listed_kcal_per_mol": 66.8}

C7H13NO2S (±0.5 kcal/mol):

{"isomer": "CC(=O)N[C@H]1CCSC[C@H]1O", "delta_h_relative_to_the_lowest_isomer_listed_kcal_per_mol": 0.0}
{"isomer": "CSCC(=O)N(C)CC(C)=O", "delta_h_relative_to_the_lowest_isomer_listed_kcal_per_mol": 16.1}
{"isomer": "CS(=O)(=O)C/N=C/C1CCC1", "delta_h_relative_to_the_lowest_isomer_listed_kcal_per_mol": 55.3}
{"isomer": "C=C(/C=C/N(C)C)S(C)(=O)=O", "delta_h_relative_to_the_lowest_isomer_listed_kcal_per_mol": 55.9}
{"isomer": "CS(=O)(=O)C/N=C/CC1CC1", "delta_h_relative_to_the_lowest_isomer_listed_kcal_per_mol": 57.7}

C8H15F2NO3S (±0.2 kcal/mol):

{"isomer": "O=S(=O)(NCCO)[C@H]1CC[C@@H](C(F)F)C1", "delta_h_relative_to_the_lowest_isomer_listed_kcal_per_mol": 0.0}
{"isomer": "O=S(=O)(NCCO)[C@H]1CC[C@H](C(F)F)C1", "delta_h_relative_to_the_lowest_isomer_listed_kcal_per_mol": 0.1}